Tautomers, calculated (isolated molecules, 298.15 K, ±1.7 kJ/mol)

tautomer A: tautomer B | ΔH (A to B) (kJ/mol) | ΔG (A to B) (kJ/mol)
N=C(CO)c1cscn1: NC(C=O)c1cscn1 | -0.4 | -1.9
NC(=CO)c1cscn1: NC(C=O)c1cscn1 | 0.4 | -2.8
C=CC=C(O)SCCO: C=CCC(=O)SCCO | -49.0 | -51.9
C=CCC=C(O)OO: C=CCCC(=O)OO | -112.9 | -109.6
C#CCCOCC=N: C#CCCOC=CN | -3.6 | -6.0
C=C(O)C1CCC(S)C1: CC(=O)C1CCC(S)C1 | -45.2 | -51.1
CC(O)=C1CCC(S)C1: CC(=O)C1CCC(S)C1 | -36.8 | -38.0
O=NCc1cocn1: ON=Cc1cocn1 | -81.7 | -76.6